Computed bond dissociation enthalpies (isolated molecules, 298.15 K, from a machine-learned potential, ±0.5 kcal/mol):

**FC1CC1OC(F)(F)F**

bond: radicals formed | bond dissociation enthalpy (kcal/mol)
C-O: [O]C1CC1F + F[C](F)F | 91.0
C-O: FC1[CH]C1 + [O]C(F)(F)F | 104.5
C-H: FC1C[C]1OC(F)(F)F + hydrogen atom, [H] | 107.5
C-H: F[C]1CC1OC(F)(F)F + hydrogen atom, [H] | 108.7
C-H: FC1[CH]C1OC(F)(F)F + hydrogen atom, [H] | 110.4
C-F: fluorine atom, [F] + FC(F)(F)OC1[CH]C1 | 118.3
C-F: F[C](F)OC1CC1F + fluorine atom, [F] | 128.3

**CC(=NO)C(N)=O**

N-O: CC(=[N])C(N)=O + hydroxyl radical, [OH] | 62.9
O-H: CC(=N[O])C(N)=O + hydrogen atom, [H] | 85.1
C-H: [CH2]C(=NO)C(N)=O + hydrogen atom, [H] | 89.6
C-C: C[C]=NO + N[C]=O | 94.6
C-N: CC([C]=O)=NO + amino radical, [NH2] | 102.2
C-C: methyl radical, [CH3] + NC(=O)[C]=NO | 102.9
N-H: CC(=NO)C([NH])=O + hydrogen atom, [H] | 115.5